**Reaction energies, calculated (isolated molecules, 298.15 K, machine-learned potential, ±3 kJ/mol)**

reaction: heat of reaction (kJ/mol)
NC1CC(O)CCC1=O ⇌ NC1C=CCCC1=O + water, O: 47.1
NC1CC(O)CCC1=O + methanol, CO ⇌ COC1(O)CCC(O)CC1N: -55.8
NC1CCC(=O)C(F)C1 + hydrogen cyanide, C#N ⇌ N#CC1(O)CCC(N)CC1F: -67.8
NC1CCC(=O)C(F)C1 + chlorine, ClCl ⇌ NC1CCC(=O)C(F)C1Cl + hydrogen chloride, Cl: -120.4
NC1CCC(=O)C(O)C1 + water, O ⇌ NC1CCC(O)(O)C(O)C1: -32.8
NC1CCC(=O)C(O)C1 + chlorine, ClCl ⇌ NC1CCC(=O)C(O)C1Cl + hydrogen chloride, Cl: -122.8